Computed geometry of C=C(/C=C/c1cccs1)CO, C9H10OS (isolated molecules, Å, at the energy minimum)

21
C=C(/C=C/c1cccs1)CO C9H10OS
C -1.8872 -1.1133 -1.7481
H 1.5455 0.7653 -0.5408
C -0.2383 -0.2382 -0.0584
H -2.5993 -1.4523 -1.0106
H -0.8872 -0.6735 -4.9209
H 3.0963 1.7213 1.0043
C -0.7014 -0.5109 -1.4027
O -0.7337 0.6784 2.8597
C 0.5789 0.1361 2.7807
H -2.9361 -1.6719 -3.6162
C 0.9029 0.4023 0.2558
H 0.4417 -0.9413 2.6906
C 1.3686 0.6598 1.6118
H -0.9019 -0.5675 0.7316
H 1.1335 0.3294 3.7017
H -0.6566 1.6341 2.8255
C 2.5027 1.3468 1.8271
S 0.1964 -0.0924 -2.8168
C -2.0687 -1.2312 -3.1506
H 2.8599 1.5369 2.8295
C -1.0162 -0.7180 -3.8530

Rotational constants (GHz): 2.297, 0.459, 0.390